Heats of reaction (computed, gas phase, 298.15 K, from a machine-learned potential, ±0.02 eV):

reaction	reaction enthalpy (eV)	ΔG (eV)
CCNCC#N + C -> CC#N + CCNC	0.096	0.049
CCNCC#N + ClCl -> CC(Cl)NCC#N + Cl	-1.499	-1.463
CCNCC#N + C -> CC + CNCC#N	0.199	0.169
CCNCC#N + ClCl -> CCNC(Cl)C#N + Cl	-1.231	-1.211
CCNCC#N + O -> CCNCC(N)=O	-0.871	-0.381
ON=Cn1ccnc1 + O[N+](=O)[O-] -> O=[N+]([O-])c1cn(C=NO)cn1 + O	-1.145	-1.078
ON=Cn1ccnc1 + ClCl -> ON=Cn1cnc(Cl)c1 + Cl	-1.187	-1.166
ON=Cn1ccnc1 + [H][H] -> ONCn1ccnc1	-0.658	-0.291
ON=Cn1ccnc1 + O[N+](=O)[O-] -> O=[N+]([O-])c1cncn1C=NO + O	-1.008	-0.959
ON=Cn1ccnc1 + ClCl -> ON=Cn1cncc1Cl + Cl	-1.081	-1.048